# Conformers (calculated, gas phase, atoms numbered as in the SMILES, hydrogens last, ±0.4 kJ/mol)

## C/[N+]([O-])=C\Oc1ccccc1

conformer: shape, relative energy (kJ/mol)
- 1: N2-C4-O5-C6 131°; C4-O5-C6-C7 -24°, 0.00
- 2: N2-C4-O5-C6 -180°; C4-O5-C6-C7 90°, 11.72

## CC[C@@H](Cl)CS

- 1: C1-C2-C3-Cl4 63°; C2-C3-C5-S6 171°; C3-C5-S6-H15 62°, 0.00
- 2: C1-C2-C3-Cl4 65°; C2-C3-C5-S6 67°; C3-C5-S6-H15 72°, 0.55
- 3: C1-C2-C3-Cl4 -67°; C2-C3-C5-S6 64°; C3-C5-S6-H15 -73°, 1.32
- 4: C1-C2-C3-Cl4 177°; C2-C3-C5-S6 -54°; C3-C5-S6-H15 -60°, 1.39
- 5: C1-C2-C3-Cl4 173°; C2-C3-C5-S6 172°; C3-C5-S6-H15 60°, 2.54

## CS(=O)(=O)c1cccc(C(=O)OCF)c1

- 1: C1-S2-C5-C6 -92°; C8-C9-C10-O11 3°; C9-C10-O12-C13 -176°; C10-O12-C13-F14 84°, 0.00
- 2: C1-S2-C5-C6 91°; C8-C9-C10-O11 -2°; C9-C10-O12-C13 -177°; C10-O12-C13-F14 82°, 1.20
- 3: C1-S2-C5-C6 99°; C8-C9-C10-O11 -176°; C9-C10-O12-C13 -176°; C10-O12-C13-F14 84°, 1.58
- 4: C1-S2-C5-C6 95°; C8-C9-C10-O11 -178°; C9-C10-O12-C13 178°; C10-O12-C13-F14 -84°, 2.46
- 5: C1-S2-C5-C6 -93°; C8-C9-C10-O11 -1°; C9-C10-O12-C13 180°; C10-O12-C13-F14 178°, 6.78

## O=C/C(=N/O)[C@@H]1CC[C@@H](B(O)O)CN1

- 1: O1-C2-C3-N4 171°; C3-N4-O5-H16 -179°; C2-C3-C6-C7 80°; C8-C9-B10-O11 72°; C9-B10-O11-H23 -179°; C3 on C6 equatorial; B10 on C9 equatorial; hydrogen bond N14-H···O1 2.20 Å, 0.00
- 2: O1-C2-C3-N4 -177°; C3-N4-O5-H16 179°; C2-C3-C6-C7 -106°; C8-C9-B10-O11 116°; C9-B10-O11-H23 1°; C3 on C6 equatorial; B10 on C9 equatorial; hydrogen bond N14-H···O5 2.20 Å, 2.48
- 3: O1-C2-C3-N4 -179°; C3-N4-O5-H16 -20°; C2-C3-C6-C7 -8°; C8-C9-B10-O11 146°; C9-B10-O11-H23 178°; C3 on C6 equatorial; B10 on C9 equatorial; hydrogen bond O5-H···N14 1.72 Å, 2.62
- 4: O1-C2-C3-N4 -177°; C3-N4-O5-H16 180°; C2-C3-C6-C7 -108°; C8-C9-B10-O11 -28°; C9-B10-O11-H23 -178°; hydrogen bond N14-H···O5 2.27 Å, 24.73
- 5: O1-C2-C3-N4 175°; C3-N4-O5-H16 -179°; C2-C3-C6-C7 73°; C8-C9-B10-O11 -5°; C9-B10-O11-H23 180°, 30.76

## O=C/C(=N\O)[C@@H]1CC[C@@H](B(O)O)CN1

- 1: O1-C2-C3-N4 2°; C3-N4-O5-H16 0°; C2-C3-C6-C7 65°; C8-C9-B10-O11 5°; C9-B10-O11-H23 0°; C3 on C6 equatorial; B10 on C9 equatorial; hydrogen bond O5-H···O1 1.71 Å, 0.00
- 2: O1-C2-C3-N4 1°; C3-N4-O5-H16 -1°; C2-C3-C6-C7 -172°; C8-C9-B10-O11 -169°; C9-B10-O11-H23 2°; C3 on C6 equatorial; B10 on C9 equatorial; hydrogen bond O5-H···O1 1.72 Å, 2.16
- 3: O1-C2-C3-N4 176°; C3-N4-O5-H16 179°; C2-C3-C6-C7 72°; C8-C9-B10-O11 -174°; C9-B10-O11-H23 -179°; C3 on C6 equatorial; B10 on C9 equatorial; hydrogen bond N14-H···O1 2.26 Å, 5.27
- 4: O1-C2-C3-N4 147°; C3-N4-O5-H16 178°; C2-C3-C6-C7 64°; C8-C9-B10-O11 5°; C9-B10-O11-H23 0°; C3 on C6 equatorial; B10 on C9 equatorial, 10.44
- 5: O1-C2-C3-N4 5°; C3-N4-O5-H16 179°; C2-C3-C6-C7 64°; C8-C9-B10-O11 148°; C9-B10-O11-H23 178°; C3 on C6 equatorial; B10 on C9 equatorial, 18.56

## CN[C@@H]1[C@H]2[C@@H](S(N)(=O)=O)C[C@@]2(F)[C@@H](C#COC(F)(F)F)C[C@@H]1F

- 1: C1-N2-C3-C4 -165°; C4-C5-S6-N7 -60°; C5-S6-N7-H31 76°; C15-O16-C17-F18 61°; hydrogen bond N7-H···N2 2.12 Å, 0.00
- 2: C1-N2-C3-C4 79°; C4-C5-S6-N7 -56°; C5-S6-N7-H31 -73°; C15-O16-C17-F18 -61°; hydrogen bond N7-H···N2 2.06 Å, 7.73
- 3: C1-N2-C3-C4 78°; C4-C5-S6-N7 -56°; C5-S6-N7-H31 57°; C15-O16-C17-F18 59°; hydrogen bond N7-H···N2 2.06 Å, 8.54
- 4: C1-N2-C3-C4 76°; C4-C5-S6-N7 -60°; C5-S6-N7-H31 78°; C15-O16-C17-F18 -180°; hydrogen bond N7-H···N2 2.10 Å, 10.47
- 5: C1-N2-C3-C4 76°; C4-C5-S6-N7 -60°; C5-S6-N7-H31 -153°; C15-O16-C17-F18 61°; hydrogen bond N7-H···N2 2.10 Å, 11.15